# Computed vibrations (gas phase, harmonic)

## O/N=C\[C@H]1CC[C@H]2CCCO[C@H]2CC[C@H]1CCc1ccccc1, C20H29NO2

Vibrational wavenumbers, cm⁻¹: 19, 27, 40, 44, 74, 87, 104, 139, 156, 175, 186, 195, 210, 233, 254, 274, 299, 309, 346, 360, 367, 400, 404, 412, 430, 443, 466, 498, 510, 520, 555, 578, 597, 622, 628, 644, 682, 711, 754, 768, 778, 810, 839, 844, 860, 862, 880, 891, 898, 907, 916, 919, 934, 965, 979, 983, 988, 999, 1004, 1017, 1022, 1026, 1043, 1050, 1067, 1078, 1096, 1113, 1118, 1132, 1137, 1151, 1160, 1167, 1172, 1197, 1199, 1216, 1219, 1222, 1231, 1245, 1249, 1282, 1288, 1295, 1314, 1324, 1328, 1334, 1341, 1348, 1352, 1354, 1361, 1367, 1370, 1383, 1387, 1392, 1394, 1397, 1411, 1417, 1418, 1425, 1426, 1479, 1482, 1485, 1488, 1491, 1492, 1495, 1508, 1510, 1518, 1532, 1631, 1653, 1700, 2947, 2973, 3009, 3010, 3016, 3023, 3030, 3037, 3039, 3041, 3052, 3053, 3057, 3069, 3071, 3075, 3080, 3084, 3086, 3093, 3102, 3115, 3165, 3166, 3175, 3182, 3192, 3204, 3843
Zero-point energy: 290.6 kcal/mol
Entropy at 298.15 K (vibrations below 60 cm^-1 counted as 60): 619.9 J/(mol K)
Rotational constants (GHz): 0.317, 0.199, 0.148

## O/N=C/[C@H]1CC[C@H]2CCN[C@@H]2CNC1, C10H19N3O

Vibrational wavenumbers, cm⁻¹: 32, 55, 90, 148, 154, 199, 218, 229, 253, 271, 337, 342, 391, 393, 408, 433, 472, 493, 568, 580, 627, 661, 724, 779, 803, 835, 868, 910, 919, 946, 954, 959, 966, 980, 996, 1011, 1034, 1055, 1108, 1112, 1129, 1132, 1143, 1160, 1185, 1193, 1212, 1231, 1258, 1274, 1284, 1292, 1306, 1322, 1335, 1340, 1353, 1365, 1367, 1385, 1392, 1402, 1408, 1426, 1440, 1461, 1484, 1485, 1490, 1494, 1507, 1513, 1516, 1699, 2965, 3002, 3009, 3017, 3022, 3029, 3030, 3034, 3040, 3056, 3071, 3091, 3096, 3099, 3104, 3116, 3547, 3568, 3847
Zero-point energy: 185.9 kcal/mol
Entropy at 298.15 K (vibrations below 60 cm^-1 counted as 60): 474.5 J/(mol K)
Rotational constants (GHz): 1.163, 0.397, 0.373

## O/N=C/[C@H]1CC[C@@H]2CNc3[nH]nnc3C[C@@H]21, C10H15N5O

Vibrational wavenumbers, cm⁻¹: 21, 45, 80, 140, 170, 190, 237, 249, 278, 294, 327, 341, 346, 393, 398, 438, 484, 498, 520, 554, 569, 632, 674, 698, 717, 735, 774, 818, 882, 922, 943, 953, 965, 978, 993, 1011, 1018, 1043, 1059, 1084, 1106, 1120, 1144, 1168, 1187, 1204, 1224, 1236, 1254, 1256, 1283, 1290, 1304, 1308, 1314, 1344, 1353, 1358, 1366, 1374, 1378, 1389, 1412, 1450, 1476, 1489, 1495, 1506, 1511, 1565, 1662, 1702, 2998, 3020, 3025, 3032, 3035, 3047, 3054, 3086, 3088, 3096, 3101, 3108, 3566, 3668, 3845
Zero-point energy: 163.6 kcal/mol
Entropy at 298.15 K (vibrations below 60 cm^-1 counted as 60): 482.1 J/(mol K)
Rotational constants (GHz): 0.833, 0.343, 0.254

## O/N=C\[C@H]1CC[C@H]2COCC[C@@H]2S1, C9H15NO2S

Vibrational wavenumbers, cm⁻¹: 48, 69, 104, 174, 193, 215, 252, 280, 328, 333, 357, 365, 401, 419, 458, 484, 532, 590, 600, 660, 771, 792, 834, 861, 893, 897, 915, 926, 940, 976, 1000, 1019, 1053, 1091, 1107, 1118, 1136, 1149, 1173, 1185, 1219, 1222, 1250, 1272, 1283, 1301, 1315, 1328, 1334, 1340, 1374, 1378, 1381, 1390, 1395, 1402, 1421, 1485, 1488, 1494, 1501, 1510, 1694, 2964, 2979, 2998, 3014, 3032, 3042, 3043, 3069, 3081, 3094, 3098, 3098, 3113, 3183, 3846
Zero-point energy: 150.3 kcal/mol
Entropy at 298.15 K (vibrations below 60 cm^-1 counted as 60): 451.4 J/(mol K)
Rotational constants (GHz): 1.545, 0.410, 0.368

## O/N=C/[C@H]1CC[C@H]2NCCC[C@@H]12, C9H16N2O

Vibrational wavenumbers, cm⁻¹: 58, 77, 118, 171, 193, 219, 289, 318, 328, 380, 394, 420, 460, 487, 564, 605, 625, 702, 759, 805, 821, 866, 886, 910, 928, 942, 959, 979, 1003, 1014, 1052, 1060, 1079, 1090, 1146, 1161, 1182, 1198, 1219, 1223, 1260, 1277, 1284, 1290, 1301, 1309, 1320, 1339, 1352, 1358, 1377, 1387, 1402, 1420, 1451, 1486, 1492, 1495, 1502, 1505, 1520, 1700, 3014, 3018, 3030, 3034, 3043, 3051, 3060, 3072, 3073, 3076, 3091, 3101, 3109, 3123, 3522, 3848
Zero-point energy: 156.9 kcal/mol
Entropy at 298.15 K (vibrations below 60 cm^-1 counted as 60): 431.5 J/(mol K)
Rotational constants (GHz): 1.921, 0.534, 0.462

## O/N=C/[C@H]1CC[C@@H]2NCCC[C@H]12, C9H16N2O

Vibrational wavenumbers, cm⁻¹: 28, 62, 128, 178, 184, 220, 269, 324, 349, 364, 390, 432, 446, 485, 538, 596, 672, 715, 760, 806, 840, 875, 889, 915, 926, 940, 959, 968, 981, 1008, 1054, 1066, 1082, 1096, 1130, 1139, 1157, 1188, 1215, 1246, 1254, 1272, 1286, 1291, 1306, 1324, 1332, 1334, 1356, 1368, 1374, 1382, 1395, 1399, 1447, 1485, 1487, 1491, 1502, 1502, 1514, 1701, 3004, 3022, 3026, 3029, 3040, 3055, 3062, 3068, 3075, 3080, 3088, 3094, 3099, 3117, 3495, 3850
Zero-point energy: 156.7 kcal/mol
Entropy at 298.15 K (vibrations below 60 cm^-1 counted as 60): 432.8 J/(mol K)
Rotational constants (GHz): 1.560, 0.627, 0.499